# Reaction enthalpies from bond strengths (computed, isolated molecules, 298.15 K, bond dissociation enthalpies in kcal/mol, machine-learned potential, ±0.5 kcal/mol)

CCCSCC(C)(C)C + chlorine (ClCl) → CC(C)(C)CSCCl + chloroethane (CCCl)
Broken: C-C in CCCSCC(C)(C)C 81.0, Cl-Cl in chlorine (ClCl) 57.8
Formed: C-Cl in CC(C)(C)CSCCl 76.0, C-Cl in chloroethane (CCCl) 84.7
ΔH = 138.8 - 160.7 = -21.9 kcal/mol